Calculated reaction thermochemistry (gas phase, 298.15 K, ±3 kJ/mol):

reaction                                                              type                             reaction enthalpy (kJ/mol)  ΔG (kJ/mol)
CC(CCN)OP(=O)(O)O + methane (C) = CC(C)OP(=O)(O)O + ethylamine (CCN)  exchange of groups with methane  39.2                        21.2